**Calculated enthalpies of isomers (gas phase, 298.15 K)**

C5H6N2O3S (±0.009 eV):

isomer	relative enthalpy (eV)
NC(=O)[C@@H]1C(=O)NC(=O)[C@H]1S	0.000
NC(=O)[C@@H]1C(=O)NC(=O)[C@@H]1S	0.070

C9H12N2O2 (±0.01 eV):

isomer	relative enthalpy (eV)
CO/C(CO)=N/Cc1ccncc1	0.000
CO/C(CO)=N\Cc1ccncc1	0.019

C6H9F (±0.007 eV):

isomer	relative enthalpy (eV)
C=C(C)/C=C/CF	0.000
C=C(C)/C=C\CF	0.154

C4H4BrN3 (±0.016 eV):

isomer	relative enthalpy (eV)
Nc1nccc(Br)n1	0.000
Cc1ncnc(Br)n1	0.386
Nc1cnc(Br)cn1	0.465
Nc1cnc(Br)nc1	0.597
N#CC[C@@](N)(Br)C#N	1.036
Cc1ncc(Br)nn1	1.601
Br[C@@H]1Cc2n[nH]nc21	3.195

C16H13ClO (±0.012 eV):

isomer	relative enthalpy (eV)
Clc1ccc(/C=C/C=C/C=C/c2ccco2)cc1	0.000
Clc1ccc(/C=C/C=C\C=C\c2ccco2)cc1	0.059
Clc1ccc(/C=C/C=C/C=C\c2ccco2)cc1	0.071
Clc1ccc(/C=C/C=C\C=C/c2ccco2)cc1	0.154

C7H17BNO3P (±0.01 eV):

isomer	relative enthalpy (eV)
CP(C)O[C@@]1(B(O)O)CCC[C@@H]1N	0.000
CP(C)O[C@@]1(B(O)O)CCC[C@H]1N	0.156

C11H14FOP (±0.01 eV):

isomer	relative enthalpy (eV)
CP(C)/C=C/OCc1ccc(F)cc1	0.000
CP(C)/C=C\OCc1ccc(F)cc1	0.091

C5H8BrCl (±0.007 eV):

isomer	relative enthalpy (eV)
Cl[C@@H]1CC[C@@H](Br)C1	0.000
Cl[C@@H]1CC[C@H](Br)C1	0.045